Bond strengths, calculated (isolated molecules, 298.15 K, ±0.6 kcal/mol)

CNC(=O)c1cccc(OC(C)=O)c1

| bond | radicals formed | bond dissociation enthalpy (kcal/mol) |
| --- | --- | --- |
| C-H | CNC(=O)c1cc[c]c(OC(C)=O)c1 + hydrogen atom, [H] | 113.9 |
| C-H | CNC(=O)c1c[c]cc(OC(C)=O)c1 + hydrogen atom, [H] | 112.6 |
| C-H | CNC(=O)c1[c]ccc(OC(C)=O)c1 + hydrogen atom, [H] | 111.5 |
| C-H | CNC(=O)c1[c]c(OC(C)=O)ccc1 + hydrogen atom, [H] | 110.3 |
| N-H | C[N]C(=O)c1cccc(OC(C)=O)c1 + hydrogen atom, [H] | 105.9 |
| C-C | CN[C]=O + CC(=O)Oc1c[c]ccc1 | 101.3 |
| C-O | CNC(=O)c1c[c]ccc1 + CC([O])=O | 100.1 |
| C-H | [CH2]C(=O)Oc1cccc(C(=O)NC)c1 + hydrogen atom, [H] | 98.0 |
| C-N | C[NH] + CC(=O)Oc1cccc([C]=O)c1 | 96.5 |
| C-C | CNC(=O)c1cccc(O[C]=O)c1 + methyl radical, [CH3] | 93.5 |
| C-N | methyl radical, [CH3] + CC(=O)Oc1cccc(C([NH])=O)c1 | 93.5 |
| C-H | [CH2]NC(=O)c1cccc(OC(C)=O)c1 + hydrogen atom, [H] | 92.9 |
| C-O | CNC(=O)c1cccc([O])c1 + acetyl radical, C[C]=O | 76.4 |

CNC(=O)c1cccc(S(C)(=O)=O)c1

| bond | radicals formed | bond dissociation enthalpy (kcal/mol) |
| --- | --- | --- |
| C-H | CNC(=O)c1cc[c]c(S(C)(=O)=O)c1 + hydrogen atom, [H] | 114.6 |
| C-H | CNC(=O)c1c[c]cc(S(C)(=O)=O)c1 + hydrogen atom, [H] | 113.3 |
| C-H | CNC(=O)c1[c]c(S(C)(=O)=O)ccc1 + hydrogen atom, [H] | 112.6 |
| C-H | CNC(=O)c1[c]ccc(S(C)(=O)=O)c1 + hydrogen atom, [H] | 112.2 |
| N-H | C[N]C(=O)c1cccc(S(C)(=O)=O)c1 + hydrogen atom, [H] | 106.5 |
| C-H | [CH2]S(=O)(=O)c1cccc(C(=O)NC)c1 + hydrogen atom, [H] | 104.3 |
| C-C | CN[C]=O + CS(=O)(=O)c1c[c]ccc1 | 101.7 |
| C-N | C[NH] + CS(=O)(=O)c1cccc([C]=O)c1 | 97.9 |
| C-N | methyl radical, [CH3] + CS(=O)(=O)c1cccc(C([NH])=O)c1 | 94.4 |
| C-H | [CH2]NC(=O)c1cccc(S(C)(=O)=O)c1 + hydrogen atom, [H] | 93.5 |
| C-S | CNC(=O)c1c[c]ccc1 + C[S](=O)=O | 83.3 |
| C-S | CNC(=O)c1cccc([S](=O)=O)c1 + methyl radical, [CH3] | 72.1 |

CNC(=O)c1cccc([N+](=O)[O-])c1

| bond | radicals formed | bond dissociation enthalpy (kcal/mol) |
| --- | --- | --- |
| C-H | CNC(=O)c1cc[c]c([N+](=O)[O-])c1 + hydrogen atom, [H] | 115.8 |
| C-H | CNC(=O)c1c[c]cc([N+](=O)[O-])c1 + hydrogen atom, [H] | 113.6 |
| C-H | CNC(=O)c1[c]c([N+](=O)[O-])ccc1 + hydrogen atom, [H] | 113.3 |
| C-H | CNC(=O)c1[c]ccc([N+](=O)[O-])c1 + hydrogen atom, [H] | 112.3 |
| N-H | C[N]C(=O)c1cccc([N+](=O)[O-])c1 + hydrogen atom, [H] | 106.7 |
| C-C | CN[C]=O + O=[N+]([O-])c1c[c]ccc1 | 101.5 |
| C-N | C[NH] + O=[C]c1cccc([N+](=O)[O-])c1 | 97.7 |
| C-N | methyl radical, [CH3] + [NH]C(=O)c1cccc([N+](=O)[O-])c1 | 94.4 |
| C-H | [CH2]NC(=O)c1cccc([N+](=O)[O-])c1 + hydrogen atom, [H] | 93.6 |
| C-N | CNC(=O)c1c[c]ccc1 + O=[N+][O-] | 73.4 |

COC(=O)CNC(=O)c1cccc(C(=O)O)c1

| bond | radicals formed | bond dissociation enthalpy (kcal/mol) |
| --- | --- | --- |
| C-H | COC(=O)CNC(=O)c1cc[c]c(C(=O)O)c1 + hydrogen atom, [H] | 114.1 |
| C-H | COC(=O)CNC(=O)c1c[c]cc(C(=O)O)c1 + hydrogen atom, [H] | 113.2 |
| C-H | COC(=O)CNC(=O)c1[c]c(C(=O)O)ccc1 + hydrogen atom, [H] | 112.3 |
| C-H | COC(=O)CNC(=O)c1[c]ccc(C(=O)O)c1 + hydrogen atom, [H] | 111.7 |
| O-H | COC(=O)CNC(=O)c1cccc(C([O])=O)c1 + hydrogen atom, [H] | 109.8 |
| C-O | COC(=O)CNC(=O)c1cccc([C]=O)c1 + hydroxyl radical, [OH] | 109.8 |
| N-H | COC(=O)C[N]C(=O)c1cccc(C(=O)O)c1 + hydrogen atom, [H] | 109.1 |
| C-C | COC(=O)CNC(=O)c1c[c]ccc1 + O=[C]O | 106.8 |
| C-C | COC(=O)CN[C]=O + O=C(O)c1c[c]ccc1 | 102.2 |
| C-O | methoxy radical, C[O] + O=[C]CNC(=O)c1cccc(C(=O)O)c1 | 102.1 |
| C-H | [CH2]OC(=O)CNC(=O)c1cccc(C(=O)O)c1 + hydrogen atom, [H] | 100.1 |
| C-N | COC(=O)C[NH] + O=[C]c1cccc(C(=O)O)c1 | 97.6 |
| C-N | [CH2]C(=O)OC + [NH]C(=O)c1cccc(C(=O)O)c1 | 91.6 |
| C-O | methyl radical, [CH3] + [O]C(=O)CNC(=O)c1cccc(C(=O)O)c1 | 90.0 |
| C-C | CO[C]=O + [CH2]NC(=O)c1cccc(C(=O)O)c1 | 86.9 |
| C-H | COC(=O)[CH]NC(=O)c1cccc(C(=O)O)c1 + hydrogen atom, [H] | 84.3 |